**Tautomers (computed, isolated molecules, 298.15 K, from a machine-learned potential, ±0.02 eV)**

tautomer A: tautomer B; ΔH (A to B) (eV); ΔG (A to B) (eV)
- CC(=O)Oc1cnccc1C: C=C(O)Oc1cnccc1C; 1.066; 1.076
- CC(=O)Oc1cnccc1C#N: C=C(O)Oc1cnccc1C#N; 1.107; 1.126
- CC(=O)Oc1cnccc1C(=O)O: C=C(O)Oc1cnccc1C(=O)O; 1.085; 1.116
- CC(=O)Oc1cnccc1C(C)C: C=C(O)Oc1cnccc1C(C)C; 1.066; 1.087
- CC(=O)Oc1cnccc1C(F)(F)F: C=C(O)Oc1cnccc1C(F)(F)F; 1.103; 1.119
- CC(=O)Oc1cnccc1C1CC1: C=C(O)Oc1cnccc1C1CC1; 1.045; 1.060
- CC(=O)Oc1cnccc1CO: C=C(O)Oc1cnccc1CO; 1.105; 1.142
- CC(=O)Oc1cnccc1Cc1ccccc1: C=C(O)Oc1cnccc1Cc1ccccc1; 1.090; 1.104
- CC(=O)Oc1cnccc1Cl: C=C(O)Oc1cnccc1Cl; 1.090; 1.107
- CC(=O)Oc1cnccc1F: C=C(O)Oc1cnccc1F; 1.104; 1.120
- CC(=O)Oc1cnccc1N(C)C: C=C(O)Oc1cnccc1N(C)C; 0.999; 1.063
- CC(=O)Oc1cnccc1S: CC(=O)OC1C=NC=CC1=S; 1.105; 1.119
- CC(=O)Oc1cnccc1S: C=C(O)Oc1cnccc1S; 1.039; 1.059
- CC(=O)Oc1cnccc1S: C=C(O)Oc1c[nH]ccc1=S; 1.278; 1.346
- CC(=O)Oc1cnccc1S: CC(=O)Oc1c[nH]ccc1=S; 0.248; 0.281